Calculated proton affinities (gas phase, 298.15 K, from a machine-learned potential, ±2 kJ/mol)

**CNc1nncc(O)n1**

ion formed          atom  proton affinity (kJ/mol)
CNc1nc(O)cn[nH+]1   N     947
CNc1n[nH+]cc(O)n1   N     923
CNc1nncc(O)[nH+]1   N     860
C[NH2+]c1nncc(O)n1  N     855
CNc1nncc([OH2+])n1  O     698

**CNc1nncnc1C#N**

ion formed          atom  proton affinity (kJ/mol)
CNc1n[nH+]cnc1C#N   N     882
CNc1[nH+]ncnc1C#N   N     877
CNc1nnc[nH+]c1C#N   N     825
C[NH2+]c1nncnc1C#N  N     800
CNc1nncnc1C#[NH+]   N     767

**CNc1nnnc(C)c1C(C#N)Cc1cc(NC(S)C(N)=O)sn1**

ion formed                                     atom  proton affinity (kJ/mol)
CNc1nn[nH+]c(C)c1C(C#N)Cc1cc(NC(S)C(N)=O)sn1   N     982
CNc1n[nH+]nc(C)c1C(C#N)Cc1cc(NC(S)C(N)=O)sn1   N     970
CNc1[nH+]nnc(C)c1C(C#N)Cc1cc(NC(S)C(N)=O)sn1   N     963
CNc1nnnc(C)c1C(C#N)Cc1cc(NC(S)C(N)=O)s[nH+]1   N     926
C[NH2+]c1nnnc(C)c1C(C#N)Cc1cc(NC(S)C(N)=O)sn1  N     924
CNc1nnnc(C)c1C(C#N)Cc1cc([NH2+]C(S)C(N)=O)sn1  N     894
CNc1nnnc(C)c1C(C#N)Cc1cc(NC(S)C(N)=[OH+])sn1   O     891
CNc1nnnc(C)c1C(C#[NH+])Cc1cc(NC(S)C(N)=O)sn1   N     817
CNc1nnnc(C)c1C(C#N)Cc1cc(NC([SH2+])C(N)=O)sn1  S     787

**CNc1nocc1Cl**

ion formed        atom  proton affinity (kJ/mol)
CNc1[nH+]occ1Cl   N     891
C[NH2+]c1nocc1Cl  N     845